## Calculated isomers (gas phase, 298.15 K)

### C9H15NO (±0.2 kcal/mol)

| isomer | relative enthalpy (kcal/mol) |
| --- | --- |
| CO/C=C/C=C/C=C/N(C)C | 0.0 |
| CO/C=C/C=C\C=C\N(C)C | 0.5 |
| CO/C=C/C=C/C=C\N(C)C | 4.1 |
| CO/C=C/C=C\C=C/N(C)C | 4.9 |

### C9H16NOP (±0.5 kcal/mol)

| isomer | relative enthalpy (kcal/mol) |
| --- | --- |
| CP(C)[C@H]1CCC=C[C@@H]1C(N)=O | 0.0 |
| CO[C@H]1CC[C@@H](P(C)C)[C@@H]1C#N | 20.7 |
| C#CCCN(C)C(=O)CP(C)C | 41.2 |
| C=C/C=C(\C(=O)P(C)C)N(C)C | 42.9 |
| C=C[C@H](N/C=C/P(C)C)[C@H]1CO1 | 63.3 |

### C7H9F3N3OP (±0.7 kcal/mol)

| isomer | relative enthalpy (kcal/mol) |
| --- | --- |
| CC(=O)c1nnc(P(C)C)n1C(F)(F)F | 0.0 |
| NC[P@](COC(F)(F)F)c1ccnnc1 | 22.3 |
| CP(C)c1nnc(NO)cc1C(F)(F)F | 43.3 |